**Electron affinities of radicals, computed (gas phase, 298.15 K, ±0.02 eV)**

radical: anion | electron affinity (eV)
- NC(C[S])CBr: NC(C[S-])CBr | 2.456
- [S]c1cc(C2CC2)no1: [S-]c1cc(C2CC2)no1 | 2.795
- [CH2]S(=O)(=O)c1ccc(C(=O)OC)cn1: [CH2-]S(=O)(=O)c1ccc(C(=O)OC)cn1 | 2.599
- [CH2]C(=O)CC(C)(C)C(N)=O: [CH2-]C(=O)CC(C)(C)C(N)=O | 2.619
- CC(=O)[CH]C(C)(C)C(N)=O: CC(=O)[CH-]C(C)(C)C(N)=O | 2.485
- CC(=O)CC(C)(C)C([NH])=O: CC(=O)CC(C)(C)C([NH-])=O | 3.142